**Computed heats of reaction (gas phase, 298.15 K, from a machine-learned potential, ±0.03 eV)**

reaction,type,ΔH (eV),ΔG (eV)
O=[N+]([O-])OC1CCCC(O)C1 ⇌ O=[N+]([O-])OC1C=CCCC1 + O,loss of water,0.484,-0.020